Conformers, calculated (gas phase, atoms numbered as in the SMILES, hydrogens last, ±0.4 kJ/mol):

CCOc1cccc(C(=O)Oc2nnns2)c1:

conformer  shape                                                                                              relative energy (kJ/mol)
1          C1-C2-O3-C4 -179°; C2-O3-C4-C5 180°; C7-C8-C9-O10 -180°; C8-C9-O11-C12 -179°; C9-O11-C12-N13 180°  0.00
2          C1-C2-O3-C4 180°; C2-O3-C4-C5 -180°; C7-C8-C9-O10 1°; C8-C9-O11-C12 -180°; C9-O11-C12-N13 -180°    0.09
3          C1-C2-O3-C4 -179°; C2-O3-C4-C5 -1°; C7-C8-C9-O10 3°; C8-C9-O11-C12 -179°; C9-O11-C12-N13 -179°     2.91
4          C1-C2-O3-C4 80°; C2-O3-C4-C5 -179°; C7-C8-C9-O10 -2°; C8-C9-O11-C12 180°; C9-O11-C12-N13 179°      4.72
5          C1-C2-O3-C4 -78°; C2-O3-C4-C5 -4°; C7-C8-C9-O10 -180°; C8-C9-O11-C12 -180°; C9-O11-C12-N13 180°    7.61

C=C[C@@H](N/C=C/OC(C)=O)c1ccc(N)cc1:

conformer  shape                                                                                       relative energy (kJ/mol)
1          C1-C2-C3-N4 129°; C2-C3-N4-C5 -79°; C3-N4-C5-C6 14°; C5-C6-O7-C8 179°; C6-O7-C8-C9 -178°    0.00
2          C1-C2-C3-N4 -13°; C2-C3-N4-C5 -165°; C3-N4-C5-C6 -14°; C5-C6-O7-C8 -173°; C6-O7-C8-C9 179°  0.40
3          C1-C2-C3-N4 119°; C2-C3-N4-C5 -176°; C3-N4-C5-C6 136°; C5-C6-O7-C8 178°; C6-O7-C8-C9 -178°  0.86
4          C1-C2-C3-N4 7°; C2-C3-N4-C5 -171°; C3-N4-C5-C6 14°; C5-C6-O7-C8 177°; C6-O7-C8-C9 -178°     1.50
5          C1-C2-C3-N4 119°; C2-C3-N4-C5 61°; C3-N4-C5-C6 19°; C5-C6-O7-C8 153°; C6-O7-C8-C9 177°      7.26

C/N=C(/CS(C)(=O)=O)c1cccs1:

conformer  shape                                                  relative energy (kJ/mol)
1          N2-C3-C4-S5 -83°; C3-C4-S5-C6 69°; N2-C3-C9-C10 152°   0.00
2          N2-C3-C4-S5 82°; C3-C4-S5-C6 -72°; N2-C3-C9-C10 45°    1.37
3          N2-C3-C4-S5 90°; C3-C4-S5-C6 -73°; N2-C3-C9-C10 146°   4.71
4          N2-C3-C4-S5 -109°; C3-C4-S5-C6 -82°; N2-C3-C9-C10 61°  6.62

Brc1ccncc1Cc1ccccc1:

conformer  shape                                  relative energy (kJ/mol)
1          C6-C7-C8-C9 105°; C7-C8-C9-C10 -45°    0.00
2          C6-C7-C8-C9 -106°; C7-C8-C9-C10 -141°  0.00
3          C6-C7-C8-C9 0°; C7-C8-C9-C10 89°       1.55
4          C6-C7-C8-C9 86°; C7-C8-C9-C10 95°      3.36